## Conformers, computed (gas phase, atoms numbered as in the SMILES, hydrogens last, machine-learned potential, ±0.004 eV)

### S[C@@H]1C=CCC[C@@H]1Cc1ccccc1

conformer: shape | energy above the lowest (eV)
1: H15-S1-C2-C3 44°; C6-C7-C8-C9 176°; C7-C8-C9-C10 106° | 0.000
2: H15-S1-C2-C3 47°; C6-C7-C8-C9 68°; C7-C8-C9-C10 75° | 0.037
3: H15-S1-C2-C3 -160°; C6-C7-C8-C9 65°; C7-C8-C9-C10 74° | 0.042
4: H15-S1-C2-C3 52°; C6-C7-C8-C9 58°; C7-C8-C9-C10 -113° | 0.089

### S[C@@H]1C=CCC[C@H]1Cc1ccccc1

1: H15-S1-C2-C3 54°; C6-C7-C8-C9 -67°; C7-C8-C9-C10 105° | 0.000
2: H15-S1-C2-C3 59°; C6-C7-C8-C9 64°; C7-C8-C9-C10 93° | 0.009
3: H15-S1-C2-C3 48°; C6-C7-C8-C9 -61°; C7-C8-C9-C10 110° | 0.021
4: H15-S1-C2-C3 -160°; C6-C7-C8-C9 -64°; C7-C8-C9-C10 106° | 0.044

### CCC[SiH2]C1CC1

1: C1-C2-C3-Si4 -180°; C2-C3-Si4-C5 60°; C3-Si4-C5-C6 -156° | 0.000
2: C1-C2-C3-Si4 180°; C2-C3-Si4-C5 61°; C3-Si4-C5-C6 80° | 0.005
3: C1-C2-C3-Si4 180°; C2-C3-Si4-C5 179°; C3-Si4-C5-C6 -152° | 0.008
4: C1-C2-C3-Si4 68°; C2-C3-Si4-C5 53°; C3-Si4-C5-C6 -155° | 0.019
5: C1-C2-C3-Si4 -62°; C2-C3-Si4-C5 -48°; C3-Si4-C5-C6 -82° | 0.028